Conformers of NC[C@H](CO)c1ccc(Cl)cc1, calculated (gas phase, atoms numbered as in the SMILES, hydrogens last, machine-learned potential, ±0.1 kcal/mol):

conformer: shape, relative energy (kcal/mol)
1: H13-N1-C2-C3 -72°; N1-C2-C3-C4 -61°; C2-C3-C4-O5 68°; C3-C4-O5-H20 -48°; C2-C3-C6-C7 63°; hydrogen bond O5-H···N1 1.97 Å, 0.00
2: H13-N1-C2-C3 -64°; N1-C2-C3-C4 -174°; C2-C3-C4-O5 176°; C3-C4-O5-H20 58°; C2-C3-C6-C7 61°, 1.87
3: H13-N1-C2-C3 59°; N1-C2-C3-C4 -178°; C2-C3-C4-O5 174°; C3-C4-O5-H20 58°; C2-C3-C6-C7 56°, 1.99
4: H13-N1-C2-C3 -176°; N1-C2-C3-C4 48°; C2-C3-C4-O5 42°; C3-C4-O5-H20 -74°; C2-C3-C6-C7 -99°, 2.06
5: H13-N1-C2-C3 -67°; N1-C2-C3-C4 -172°; C2-C3-C4-O5 60°; C3-C4-O5-H20 67°; C2-C3-C6-C7 -116°, 2.38